Deprotonation enthalpies, calculated (isolated molecules, 298.15 K, machine-learned potential, ±0.5 kcal/mol)

O=CCc1ccncc1:

ion formed,atom,deprotonation enthalpy (kcal/mol)
O=C[CH-]c1ccncc1,C,338.3

NC(=O)NC=O:

ion formed,atom,deprotonation enthalpy (kcal/mol)
NC(=O)[N-]C=O,N,345.9
[NH-]C(=O)NC=O,N,347.8

NCNC1CCCSC1:

ion formed,atom,deprotonation enthalpy (kcal/mol)
NC[N-]C1CCCSC1,N,378.6
[NH-]CNC1CCCSC1,N,386.8

C#CCC(=O)OC=C:

ion formed,atom,deprotonation enthalpy (kcal/mol)
C#C[CH-]C(=O)OC=C,C,344.5
[C-]#CCC(=O)OC=C,C,371.8

COCC(=O)N(C)CF:

ion formed,atom,deprotonation enthalpy (kcal/mol)
CO[CH-]C(=O)N(C)CF,C,368.6